Distorted molecules: calculated positions (Å) and forces (kcal/mol/Å, ±0.2); atoms in the order of the SMILES, hydrogens last

C#CCCC=C=Cc1ccc(Cl)cc1:

Energy above the relaxed shape: 5.4 kcal/mol

{"atoms": ["C", "C", "C", "C", "C", "C", "C", "C", "C", "C", "C", "Cl", "C", "C", "H", "H", "H", "H", "H", "H", "H", "H", "H", "H", "H"],
 "positions": [[-1.919, -1.255, -0.969], [-1.044, -2.074, -0.847], [0.016, -3.072, -0.709], [1.256, -2.708, -1.58], [1.999, -1.5, -0.992], [1.627, -0.78, 0.034], [1.23, -0.04, 1.044], [0.326, 1.112, 0.931], [-0.072, 1.791, 2.083], [-0.929, 2.883, 2.014], [-1.39, 3.299, 0.774], [-2.459, 4.659, 0.672], [-1.008, 2.642, -0.39], [-0.154, 1.554, -0.306], [-2.689, -0.527, -1.058], [0.265, -3.179, 0.349], [-0.361, -4.036, -1.051], [1.023, -2.572, -2.547], [1.962, -3.571, -1.458], [2.901, -1.211, -1.524], [1.581, -0.287, 2.041], [0.29, 1.461, 3.047], [-1.236, 3.407, 2.907], [-1.375, 2.985, -1.346], [0.143, 1.032, -1.206]],
 "forces": [[-0.9, 1.1, -0.2], [-1.8, -1.3, 1.6], [2.2, 4.1, -19.2], [32.9, -22.4, 125.3], [-6.2, -4.0, -15.6], [-1.0, -3.8, -3.0], [0.3, -0.4, 1.7], [0.9, 0.6, 0.0], [-0.2, 0.0, 0.0], [0.2, -0.2, -0.6], [-0.5, 0.6, 0.6], [0.3, -0.4, 0.0], [0.1, -0.1, -0.5], [0.1, -0.2, -0.9], [0.6, -0.3, -0.1], [5.5, 1.6, -3.5], [-1.7, -0.7, 0.9], [-19.6, 11.2, -77.3], [-11.7, 13.8, -11.0], [1.3, 1.2, 1.0], [-0.8, -0.4, -0.2], [0.1, 0.0, 0.2], [-0.1, 0.0, 0.2], [0.0, 0.0, 0.2], [-0.1, 0.2, 0.3]]}

c1cncc(-c2ccncc2)c1:

Energy above the relaxed shape: 32.9 kcal/mol

{"atoms": ["C", "C", "N", "C", "C", "C", "C", "C", "N", "C", "C", "C", "H", "H", "H", "H", "H", "H", "H", "H"],
 "positions": [[1.866, 1.316, 1.943], [1.017, 2.372, 2.249], [-0.193, 2.525, 1.704], [-0.586, 1.601, 0.828], [0.18, 0.494, 0.452], [-0.335, -0.484, -0.524], [0.288, -1.125, -1.463], [-0.039, -1.983, -2.375], [-1.324, -2.344, -2.394], [-2.116, -1.781, -1.48], [-1.678, -0.86, -0.537], [1.441, 0.364, 1.03], [2.834, 1.241, 2.417], [1.317, 3.131, 2.96], [-1.562, 1.755, 0.382], [1.545, -0.81, -1.532], [0.594, -2.441, -3.124], [-3.154, -2.085, -1.497], [-2.373, -0.459, 0.188], [2.069, -0.482, 0.781]],
 "forces": [[-0.3, 0.0, 0.1], [0.3, 0.4, 0.2], [0.4, -0.9, -0.2], [-1.8, -1.1, -1.8], [8.2, -1.7, -4.4], [-91.9, 31.1, 64.7], [269.6, 66.1, -10.9], [-67.9, -66.8, -56.5], [-20.0, -16.2, -13.0], [-2.0, -1.9, -1.6], [-18.8, 7.0, 14.1], [0.2, -1.5, -0.7], [-0.1, 0.0, 0.0], [-0.1, -0.3, -0.2], [0.3, 0.0, 0.2], [-77.2, -19.9, 4.6], [3.9, 5.7, 5.9], [0.4, 0.3, 0.1], [-2.9, -0.9, -0.1], [-0.3, 0.5, -0.5]]}

CC(=O)NCC(=S)OCc1ccc(C)cc1:

Energy above the relaxed shape: 51.8 kcal/mol

{"atoms": ["C", "C", "O", "N", "C", "C", "S", "O", "C", "C", "C", "C", "C", "C", "C", "C", "H", "H", "H", "H", "H", "H", "H", "H", "H", "H", "H", "H", "H", "H", "H"],
 "positions": [[-0.512, 6.317, -0.792], [0.099, 4.971, -0.368], [1.305, 4.965, 0.123], [-0.651, 3.975, -0.481], [-0.099, 2.573, -0.127], [-1.06, 1.527, -0.528], [-2.481, 1.769, -1.331], [-0.589, 0.467, -0.209], [-1.297, -0.842, -0.604], [-0.467, -2.06, -0.112], [-0.666, -2.474, 1.189], [0.082, -3.534, 1.693], [1.093, -4.132, 0.895], [1.871, -5.351, 1.357], [1.238, -3.61, -0.534], [0.445, -2.592, -0.91], [-1.566, 6.289, -1.034], [0.027, 6.625, -1.726], [-0.365, 7.067, -0.016], [-1.55, 4.039, -0.939], [0.086, 2.527, 0.899], [0.863, 2.407, -0.654], [-1.395, -0.843, -1.626], [-2.238, -0.788, -0.032], [-1.303, -2.069, 1.891], [0.044, -3.897, 2.71], [1.343, -6.276, 1.26], [2.795, -5.421, 0.807], [2.185, -5.243, 2.424], [2.036, -4.135, -0.994], [0.596, -2.273, -1.894]],
 "forces": [[22.7, -1.5, -20.0], [132.4, 125.0, 48.1], [-84.3, -9.8, -36.4], [-31.5, -142.1, 3.5], [-12.6, 74.7, -53.4], [-66.9, 115.0, -49.6], [-4.2, 4.9, -1.2], [54.5, -186.2, 32.1], [21.4, -7.2, 88.7], [-79.5, 89.2, 38.3], [36.8, -39.4, -4.7], [47.9, -20.5, -23.6], [-26.6, 22.8, -58.5], [14.7, 33.0, 23.0], [10.1, -67.9, 136.5], [45.7, -27.7, -50.6], [-6.7, -6.3, 0.0], [-9.0, -1.6, 21.2], [5.1, -3.9, -2.6], [1.4, -8.1, 2.6], [6.6, 0.5, 37.7], [-13.5, 6.1, 5.7], [-10.7, 6.5, -52.5], [6.1, -0.9, -16.9], [-38.1, 31.0, 18.1], [-12.0, 5.0, 3.2], [-11.7, -10.1, -3.6], [7.0, -3.4, -8.0], [-10.0, -1.4, -16.3], [7.7, 3.9, -29.7], [-3.0, 20.5, -31.0]]}

O=C(O)C/C=C(\C(=O)O)C1CC1:

Energy above the relaxed shape: 194.6 kcal/mol

{"atoms": ["O", "C", "O", "C", "C", "C", "C", "O", "O", "C", "C", "C", "H", "H", "H", "H", "H", "H", "H", "H", "H", "H"],
 "positions": [[-0.372, -2.979, 2.56], [0.077, -2.443, 1.391], [1.307, -2.335, 1.482], [-0.616, -2.254, 0.166], [-0.965, -0.66, 0.138], [-0.146, 0.208, -0.617], [1.079, -0.21, -1.323], [1.798, -1.177, -1.137], [1.222, 0.639, -2.321], [-0.54, 1.531, -0.651], [0.313, 2.651, 0.348], [-1.054, 2.242, 0.715], [1.663, -2.052, 0.496], [-0.176, -2.708, -0.712], [-1.659, -2.698, 0.392], [-1.537, -0.497, 0.576], [2.076, 0.207, -2.718], [-0.748, 2.062, -1.492], [1.074, 2.124, 0.978], [0.749, 3.624, -0.104], [-1.805, 3.068, 0.39], [-1.319, 1.72, 1.49]],
 "forces": [[-5.2, 65.5, -128.5], [-76.4, -125.9, 201.6], [147.7, 55.1, -110.2], [-112.4, 47.7, -0.5], [736.0, -230.0, -549.5], [-48.1, -107.2, 72.3], [-41.7, -10.8, 8.9], [-0.9, 9.3, 3.0], [87.0, -36.1, -39.0], [19.7, 118.9, 127.2], [42.1, -38.3, -13.4], [-13.6, 113.5, -180.7], [-15.3, -12.4, 70.4], [4.6, 8.4, -0.7], [37.6, 8.3, -17.3], [-652.7, 202.7, 485.7], [-42.9, 37.2, 4.2], [-18.2, 23.4, -53.9], [-11.4, 11.8, -18.7], [-36.1, -38.0, 19.3], [22.4, -38.4, 22.8], [-22.1, -64.8, 96.9]]}

CC#CCOC[SiH3]:

Energy above the relaxed shape: 72.1 kcal/mol

{"atoms": ["C", "C", "C", "C", "O", "C", "Si", "H", "H", "H", "H", "H", "H", "H", "H", "H", "H"],
 "positions": [[-2.42, 0.719, 2.54], [-1.574, -0.024, 1.432], [-0.855, -0.706, 0.842], [-0.142, -1.665, 0.035], [0.43, -0.997, -1.117], [1.271, 0.089, -0.798], [1.822, 0.735, -2.388], [-2.045, 0.89, 3.382], [-3.46, 0.463, 2.366], [-2.425, 1.941, 1.991], [0.789, -2.202, 0.643], [-0.662, -2.424, -0.234], [2.18, -0.335, -0.241], [0.773, 0.767, -0.28], [0.703, 1.195, -3.353], [2.851, 1.95, -2.217], [2.714, -0.211, -3.162]],
 "forces": [[-43.2, 53.5, -286.0], [-113.4, 104.9, 151.4], [74.0, -92.0, -69.0], [158.3, 95.8, 53.7], [-22.9, -29.9, 1.1], [65.7, -99.7, -18.3], [42.8, 45.2, -65.8], [69.6, 10.9, 161.0], [1.8, -6.5, 19.3], [-1.8, -75.4, 39.5], [-47.6, 36.1, -24.5], [-85.6, -105.1, -52.4], [-24.0, 21.1, -8.0], [-46.1, 72.5, 64.3], [15.8, -8.4, 21.4], [-29.6, -24.9, 2.3], [-13.8, 1.8, 10.0]]}

N#CC[C@@H](CO)Cc1ccc(C(F)(F)F)cc1:

Energy above the relaxed shape: 76.2 kcal/mol

{"atoms": ["N", "C", "C", "C", "C", "O", "C", "C", "C", "C", "C", "C", "F", "F", "F", "C", "C", "H", "H", "H", "H", "H", "H", "H", "H", "H", "H", "H", "H"],
 "positions": [[2.359, -1.891, -2.195], [2.286, -1.294, -1.223], [2.14, -0.413, -0.032], [1.701, 1.107, -0.474], [2.688, 1.787, -1.274], [3.954, 1.845, -0.592], [0.336, 1.036, -1.11], [-0.794, 0.266, -0.313], [-1.355, 0.889, 0.737], [-2.188, 0.283, 1.542], [-2.619, -0.91, 1.245], [-3.645, -1.643, 2.102], [-4.634, -2.369, 1.371], [-3.071, -2.532, 2.888], [-4.291, -0.865, 2.862], [-2.089, -1.67, 0.106], [-1.103, -1.022, -0.592], [1.535, -0.832, 0.712], [3.187, -0.359, 0.469], [1.601, 1.566, 0.461], [2.394, 2.699, -1.542], [2.873, 1.154, -2.185], [4.56, 2.081, -1.083], [0.079, 1.982, -1.381], [0.515, 0.448, -2.043], [-0.912, 2.02, 0.982], [-2.687, 0.849, 2.445], [-2.327, -2.612, -0.136], [-0.67, -1.544, -1.445]],
 "forces": [[3.4, -21.4, -33.0], [-11.3, 34.7, 51.2], [77.1, 42.3, -30.3], [-23.2, -89.5, 50.7], [86.5, -92.5, -27.9], [-228.6, -82.4, 186.8], [1.3, -95.8, -11.0], [76.8, 52.7, -41.3], [93.6, 145.5, -6.6], [-79.3, 73.2, 122.3], [-42.0, -157.3, -57.1], [-2.3, -39.6, -52.5], [43.5, 27.2, 13.9], [15.0, -22.4, 4.4], [-40.7, 52.2, 38.8], [12.4, 109.7, 67.7], [-11.6, -44.7, -37.1], [-31.3, -12.4, 16.8], [-37.1, 1.8, -23.0], [-0.7, 22.7, 35.5], [-29.7, 87.6, -25.6], [-9.0, 16.5, 8.1], [209.1, 83.9, -179.5], [-29.9, 62.0, -16.4], [-10.4, 11.6, 7.5], [-34.4, -69.7, -13.0], [28.1, -27.4, -41.9], [-29.0, -74.4, -11.8], [3.5, 5.6, 4.5]]}